# Conformers, calculated (isolated molecules, atoms numbered as in the SMILES, hydrogens last, ±0.1 kcal/mol)

## CC(=O)[C@@H]1CCCC[C@@H]1Cc1ccccc1

{"conformer": "1", "shape": "C1-C2-C4-C5 -83°; C8-C9-C10-C11 -175°; C9-C10-C11-C12 111°; C2 on C4 axial; C10 on C9 equatorial", "relative_energy_kcal_per_mol": 0.00}
{"conformer": "2", "shape": "C1-C2-C4-C5 -87°; C8-C9-C10-C11 63°; C9-C10-C11-C12 74°; C2 on C4 axial; C10 on C9 equatorial", "relative_energy_kcal_per_mol": 1.49}

## CC(=O)[C@@H]1CCCC[C@H]1Cc1ccccc1

{"conformer": "1", "shape": "C1-C2-C4-C5 -93°; C8-C9-C10-C11 -64°; C9-C10-C11-C12 108°; C2 on C4 equatorial; C10 on C9 equatorial", "relative_energy_kcal_per_mol": 0.00}
{"conformer": "2", "shape": "C1-C2-C4-C5 -83°; C8-C9-C10-C11 74°; C9-C10-C11-C12 -81°; C2 on C4 equatorial; C10 on C9 equatorial", "relative_energy_kcal_per_mol": 0.20}
{"conformer": "3", "shape": "C1-C2-C4-C5 67°; C8-C9-C10-C11 -63°; C9-C10-C11-C12 105°; C2 on C4 equatorial; C10 on C9 equatorial", "relative_energy_kcal_per_mol": 1.13}
{"conformer": "4", "shape": "C1-C2-C4-C5 61°; C8-C9-C10-C11 -157°; C9-C10-C11-C12 68°; C2 on C4 equatorial; C10 on C9 equatorial", "relative_energy_kcal_per_mol": 1.13}

## CC(=O)[C@@H]1CCCC[C@@H]1O

{"conformer": "1", "shape": "C1-C2-C4-C5 -77°; C8-C9-O10-H24 -178°; C2 on C4 equatorial; O10 on C9 axial; hydrogen bond O10-H···O3 1.99 Å", "relative_energy_kcal_per_mol": 0.00}
{"conformer": "2", "shape": "C1-C2-C4-C5 -49°; C8-C9-O10-H24 -66°; C2 on C4 axial; O10 on C9 equatorial; hydrogen bond O10-H···O3 2.03 Å", "relative_energy_kcal_per_mol": 1.27}
{"conformer": "3", "shape": "C1-C2-C4-C5 -71°; C8-C9-O10-H24 -60°; C2 on C4 axial; O10 on C9 equatorial; hydrogen bond O10-H···O3 2.16 Å", "relative_energy_kcal_per_mol": 2.04}
{"conformer": "4", "shape": "C1-C2-C4-C5 176°; C8-C9-O10-H24 -66°; C2 on C4 equatorial; O10 on C9 axial", "relative_energy_kcal_per_mol": 2.78}
{"conformer": "5", "shape": "C1-C2-C4-C5 25°; C8-C9-O10-H24 62°; C2 on C4 equatorial; O10 on C9 axial", "relative_energy_kcal_per_mol": 2.96}